# Computed effects of one substituent (gas phase, 298.15 K, ±0.02 eV)

## Bond dissociation enthalpy

substituent	molecule	product	bond dissociation enthalpy (eV)
hydroxymethyl	CC#CCC(=N)OCCO	[CH2]C#CC + N=[C]OCCO	3.672
phenoxy	CC#CCC(=N)OCOc1ccccc1	[CH2]C#CC + N=[C]OCOc1ccccc1	3.632
2-hydroxyethyl	CC#CCC(=N)OCCCO	[CH2]C#CC + N=[C]OCCCO	3.666
trifluoromethyl	CC#CCC(=N)OCC(F)(F)F	[CH2]C#CC + N=[C]OCC(F)(F)F	3.701
methyl	CC#CCC(=N)OCC	[CH2]C#CC + CCO[C]=N	3.604
isopropenyl	C=C(C)COC(=N)CC#CC	C=C(C)CO[C]=N + [CH2]C#CC	3.603
propargyl	C#CCCOC(=N)CC#CC	C#CCCO[C]=N + [CH2]C#CC	3.624
H	CC#CCC(=N)OC	[CH2]C#CC + CO[C]=N	3.619

substituent	molecule	product	bond dissociation enthalpy (eV)
2-hydroxyethyl	O=C(OCF)OCCCO	[O]C(=O)OCF + [CH2]CCO	4.094
fluoro	O=C(OCF)OCF	[O]C(=O)OCF + [CH2]F	4.125
methoxymethyl	COCCOC(=O)OCF	[CH2]COC + [O]C(=O)OCF	3.953
aminomethyl	NCCOC(=O)OCF	[CH2]CN + [O]C(=O)OCF	4.016
cyclobutyl	O=C(OCF)OCC1CCC1	[O]C(=O)OCF + [CH2]C1CCC1	3.942
nitro	O=C(OCF)OC[N+](=O)[O-]	[O]C(=O)OCF + [CH2][N+](=O)[O-]	3.826
H	COC(=O)OCF	[CH3] + [O]C(=O)OCF	3.882
acetamido	CC(=O)NCOC(=O)OCF	[CH2]NC(C)=O + [O]C(=O)OCF	3.750

## Proton affinity

substituent	molecule	product	proton affinity (eV)
allyl	C=CCc1ccnc(C(=O)O)n1	C=CCc1cc[nH+]c(C(=O)O)n1	9.416
methylthio	CSc1ccnc(C(=O)O)n1	CSc1cc[nH+]c(C(=O)O)n1	9.531
chloro	O=C(O)c1nccc(Cl)n1	O=C(O)c1nc(Cl)cc[nH+]1	9.109
dimethylamino	CN(C)c1ccnc(C(=O)O)n1	CN(C)c1cc[nH+]c(C(=O)O)n1	10.012
benzyl	O=C(O)c1nccc(Cc2ccccc2)n1	O=C(O)c1nc(Cc2ccccc2)cc[nH+]1	9.464
aminomethyl	NCc1ccnc(C(=O)O)n1	NCc1cc[nH+]c(C(=O)O)n1	9.499
methylsulfonyl	CS(=O)(=O)c1ccnc(C(=O)O)n1	CS(=O)(=O)c1cc[nH+]c(C(=O)O)n1	8.929
bromo	O=C(O)c1nccc(Br)n1	O=C(O)c1nc(Br)cc[nH+]1	9.130